Calculated reaction enthalpies from bond strengths (gas phase, 298.15 K, bond dissociation enthalpies in kJ/mol, machine-learned potential, ±2 kJ/mol):

C=CCC(=O)NCC#N + Br → C=CCC(=O)Br + N#CCN; broken C-N in C=CCC(=O)NCC#N 407, Br-H in Br 365; formed C-Br in C=CCC(=O)Br 290, N-H in N#CCN 430; ΔH 772 - 720 = 52 kJ/mol